Heats of reaction (calculated, gas phase, 298.15 K, ±0.03 eV):

reaction	reaction enthalpy (eV)	ΔG (eV)
C=CCNC(=O)NCC(C)(C)C + Cl → CC(C)(C)CNC(=O)NCCCCl	-0.705	-0.258
C=CCNC(=O)NCC(C)(C)C + BrBr → CC(C)(C)CNC(=O)NCC(Br)CBr	-1.336	-0.820
C=CCNC(=O)NCC(C)(C)C + Cl → CC(Cl)CNC(=O)NCC(C)(C)C	-0.883	-0.419
C=CCNC(=O)NCC(C)(C)C + Br → CC(C)(C)CNC(=O)NCCCBr	-0.754	-0.269
C=CCNC(=O)NCC(C)(C)C + Br → CC(Br)CNC(=O)NCC(C)(C)C	-0.971	-0.497
C=CCNC(=O)NCC(C)(C)C + C → C=CCNC(=O)NCC(C)C + CC	0.240	0.146
C=CCNC(=O)NCC(C)(C)C + O → CC(C)(C)CNC(=O)NCCCO	-0.589	-0.072
C=CCNC(=O)NCC(C)(C)C + O → C=CCN + CC(C)(C)CNC(=O)O	0.125	0.039
CN(C#N)c1cnsn1 + O[N+](=O)[O-] → CN(C#N)c1nsnc1[N+](=O)[O-] + O	-0.736	-0.651
CN(C#N)c1cnsn1 + ClCl → N#CN(CCl)c1cnsn1 + Cl	-1.169	-1.125
CN(C#N)c1cnsn1 + O → CN(C(N)=O)c1cnsn1	-1.429	-0.898
CN(C#N)c1cnsn1 + ClCl → CN(C#N)c1nsnc1Cl + Cl	-1.051	-0.998